**Vibrations, calculated (isolated molecules, harmonic)**

C=C[C@H](C#N)O/C=C\c1ccc(Cl)cc1, C12H10ClNO:

Vibrational wavenumbers, cm⁻¹: 11, 29, 65, 69, 92, 119, 155, 178, 218, 266, 282, 339, 347, 391, 415, 428, 451, 560, 566, 598, 633, 642, 682, 720, 755, 789, 825, 839, 852, 898, 930, 966, 975, 979, 986, 1011, 1029, 1035, 1118, 1122, 1127, 1133, 1204, 1223, 1270, 1314, 1320, 1338, 1344, 1383, 1432, 1457, 1458, 1532, 1609, 1643, 1693, 1710, 2294, 3087, 3154, 3174, 3181, 3182, 3194, 3207, 3212, 3239, 3251
Zero-point energy: 494.8 kJ/mol
Entropy at 298.15 K (vibrations below 60 cm^-1 counted as 60): 504.7 J/(mol K)
Rotational constants (GHz): 1.596, 0.185, 0.182

CC(=O)Nc1ccc(OC(C)=O)cn1, C9H10N2O3:

Vibrational wavenumbers, cm⁻¹: 10, 16, 44, 57, 66, 84, 108, 165, 205, 280, 329, 376, 396, 426, 437, 522, 530, 577, 596, 611, 646, 649, 705, 764, 809, 864, 881, 918, 950, 988, 994, 1023, 1028, 1042, 1059, 1071, 1137, 1236, 1249, 1250, 1269, 1304, 1330, 1406, 1410, 1425, 1479, 1480, 1487, 1495, 1506, 1559, 1640, 1650, 1758, 1827, 3058, 3068, 3138, 3144, 3158, 3184, 3190, 3207, 3258, 3630
Zero-point energy: 485.4 kJ/mol
Entropy at 298.15 K (vibrations below 60 cm^-1 counted as 60): 499.5 J/(mol K)
Rotational constants (GHz): 2.625, 0.279, 0.266